Computed positions (pm), relaxed molecules. Atoms in no particular order

atom x y z
H1 -244.0 19.2 176.6
F2 210.2 -135.6 241.4
H3 -10.8 103.2 268.3
C4 50.9 126.9 -439.0
H5 -15.5 -55.7 345.1
H6 105.1 133.5 -170.9
H7 -243.1 -115.8 61.6
O8 -23.5 31.7 25.7
C9 -19.7 -21.2 -97.5
C10 21.9 24.1 -339.1
C11 168.0 -9.2 255.6
H12 -65.6 161.2 -195.2
O13 -38.6 -137.6 -122.3
H14 -71.2 -25.7 -365.6
C15 17.5 -1.3 256.7
C16 -198.1 -76.6 152.5
F17 218.3 36.6 370.9
H18 100.0 -51.5 -342.2
C19 12.0 84.7 -199.5
F20 223.4 62.1 157.2
C21 -48.8 -60.5 133.9
H22 -218.5 -146.4 233.7
H23 -3.6 -156.1 108.1
N24 73.6 210.0 -516.1

Bonds of each atom but hydrogen, with their lengths:
F2: C11 134.0
C4: C10 146.2, N24 115.6
O8: C9 134.1, C21 144.4
C9: O8 134.1, O13 120.5, C19 150.4
C10: C4 146.2, H14 108.9, H18 108.7, C19 152.5
C11: F2 134.0, C15 150.7, F17 133.9, F20 133.5
O13: C9 120.5
C15: H3 108.9, H5 108.9, C11 150.7, C21 151.6
C16: H1 108.9, H7 108.7, C21 151.3, H22 109.0
F17: C11 133.9
C19: H6 108.9, C9 150.4, C10 152.5, H12 109.1
F20: C11 133.5
C21: O8 144.4, C15 151.6, C16 151.3, H23 108.8
N24: C4 115.6

Double bond: C9=O13
Triple bond: C4#N24

SMILES: C[C@H](CC(F)(F)F)OC(=O)CCC#N

Atoms in the order of the SMILES: C16, C21, C15, C11, F2, F17, F20, O8, C9, O13, C19, C10, C4, N24

atom x y z
C1 -135.7 31.8 -102.8
H2 292.3 -9.6 125.4
C3 85.3 -73.6 85.3
H4 -197.0 -51.0 263.4
C5 187.6 19.6 145.5
H6 103.5 -75.5 -22.2
C7 66.2 69.4 -242.8
N8 -51.2 -39.3 114.9
H9 -99.3 -198.6 246.5
H10 -68.2 219.1 -177.5
H11 -236.3 -91.8 32.1
H12 34.2 151.3 -49.9
H13 -31.2 -52.5 321.3
H14 109.6 -174.7 121.9
H15 76.2 38.2 -426.4
O16 161.6 117.7 210.5
C17 -145.1 -36.2 12.5
O18 171.9 14.9 -222.5
C19 -24.9 127.2 -137.9
C20 -97.2 -88.9 242.9
H21 -216.5 21.2 -173.8
O22 14.2 81.7 -366.5

Bonds of each atom but hydrogen, with their lengths:
C1: C17 134.2, C19 150.4, H21 108.1
C3: C5 150.9, H6 109.0, N8 143.8, H14 110.2
C5: H2 110.5, C3 150.9, O16 120.5
C7: O18 120.6, C19 150.5, O22 134.7
N8: C3 143.8, C17 139.0, C20 144.8
O16: C5 120.5
C17: C1 134.2, N8 139.0, H11 108.6
O18: C7 120.6
C19: C1 150.4, C7 150.5, H10 109.0, H12 108.7
C20: H4 108.7, N8 144.8, H9 109.8, H13 108.8
O22: C7 134.7, H15 96.6

Double bonds: C1=C17, C5=O16, C7=O18

SMILES: CN(/C=C\CC(=O)O)CC=O

Atoms in the order of the SMILES: C20, N8, C17, C1, C19, C7, O18, O22, C3, C5, O16